Isomers of C9H14O3 (calculated, isolated molecules, 298.15 K, machine-learned potential, ±0.9 kJ/mol)

| isomer | enthalpy above the lowest of these (kJ/mol) |
| --- | --- |
| C=C(CO/C=C/CC)CC(=O)O | 0.0 |
| C=C(CO/C=C\CC)CC(=O)O | 0.6 |